Calculated enthalpies of homolysis (gas phase, 298.15 K, ±0.5 kcal/mol)

O=C1CC(c2cccs2)CO1:

bond	radicals formed	enthalpy of homolysis (kcal/mol)
C-H	O=C1C[C](c2cccs2)CO1 + hydrogen atom, [H]	83.2
C-H	O=C1[CH]C(c2cccs2)CO1 + hydrogen atom, [H]	96.0
C-H	O=C1CC(c2cccs2)[CH]O1 + hydrogen atom, [H]	97.1
C-C	O=C1C[CH]CO1 + [c]1cccs1	106.2
C-H	O=C1CC(c2[c]ccs2)CO1 + hydrogen atom, [H]	115.6
C-H	O=C1CC(c2c[c]cs2)CO1 + hydrogen atom, [H]	115.7
C-H	O=C1CC(c2cc[c]s2)CO1 + hydrogen atom, [H]	117.9

O=C1CC(c2ccncc2)CO1:

bond	radicals formed	enthalpy of homolysis (kcal/mol)
C-H	O=C1C[C](c2ccncc2)CO1 + hydrogen atom, [H]	86.0
C-H	O=C1[CH]C(c2ccncc2)CO1 + hydrogen atom, [H]	95.7
C-H	O=C1CC(c2ccncc2)[CH]O1 + hydrogen atom, [H]	96.9
C-C	O=C1C[CH]CO1 + [c]1ccncc1	100.1
C-H	O=C1CC(c2c[c]ncc2)CO1 + hydrogen atom, [H]	107.5
C-H	O=C1CC(c2[c]cncc2)CO1 + hydrogen atom, [H]	112.5

O=C1CCCO1:

bond	radicals formed	enthalpy of homolysis (kcal/mol)
C-H	O=C1[CH]CCO1 + hydrogen atom, [H]	95.4
C-H	O=C1CC[CH]O1 + hydrogen atom, [H]	97.0
C-H	O=C1C[CH]CO1 + hydrogen atom, [H]	98.7

O=C1OCC(B(O)O)C1O:

bond	radicals formed	enthalpy of homolysis (kcal/mol)
C-H	O=C1OCC(B(O)O)[C]1O + hydrogen atom, [H]	85.3
C-O	O=C1[CH]C(B(O)O)CO1 + hydroxyl radical, [OH]	91.5
C-H	O=C1OC[C](B(O)O)C1O + hydrogen atom, [H]	92.3
C-H	O=C1O[CH]C(B(O)O)C1O + hydrogen atom, [H]	97.3
C-B	O=C1OC[CH]C1O + O[B]O	105.8
O-H	[O]C1C(=O)OCC1B(O)O + hydrogen atom, [H]	108.2
O-H	[O]B(O)C1COC(=O)C1O + hydrogen atom, [H]	116.2
B-O	O=C1OCC([B]O)C1O + hydroxyl radical, [OH]	151.5

O=C1OCC(Br)C1c1ccco1:

bond	radicals formed	enthalpy of homolysis (kcal/mol)
C-Br	O=C1OC[CH]C1c1ccco1 + bromine atom, [Br]	69.1
C-H	O=C1OCC(Br)[C]1c1ccco1 + hydrogen atom, [H]	76.5
C-H	O=C1O[CH]C(Br)C1c1ccco1 + hydrogen atom, [H]	94.5
C-H	O=C1OC[C](Br)C1c1ccco1 + hydrogen atom, [H]	98.1
C-C	O=C1[CH]C(Br)CO1 + [c]1ccco1	104.9
C-H	O=C1OCC(Br)C1c1cc[c]o1 + hydrogen atom, [H]	120.2
C-H	O=C1OCC(Br)C1c1c[c]co1 + hydrogen atom, [H]	120.3
C-H	O=C1OCC(Br)C1c1[c]cco1 + hydrogen atom, [H]	120.4

O=C1OCC(C(F)(F)F)C1Oc1ccccc1:

bond	radicals formed	enthalpy of homolysis (kcal/mol)
C-O	O=C1[CH]C(C(F)(F)F)CO1 + phenoxy radical, [O]c1ccccc1	59.6
C-H	O=C1OCC(C(F)(F)F)[C]1Oc1ccccc1 + hydrogen atom, [H]	89.8
C-C	O=C1OC[CH]C1Oc1ccccc1 + F[C](F)F	97.7
C-H	O=C1O[CH]C(C(F)(F)F)C1Oc1ccccc1 + hydrogen atom, [H]	98.6
C-H	O=C1OC[C](C(F)(F)F)C1Oc1ccccc1 + hydrogen atom, [H]	101.7
C-O	[O]C1C(=O)OCC1C(F)(F)F + phenyl radical, [c]1ccccc1	102.2
C-H	O=C1OCC(C(F)(F)F)C1Oc1c[c]ccc1 + hydrogen atom, [H]	112.9
C-H	O=C1OCC(C(F)(F)F)C1Oc1[c]cccc1 + hydrogen atom, [H]	113.4
C-H	O=C1OCC(C(F)(F)F)C1Oc1cc[c]cc1 + hydrogen atom, [H]	113.7
C-F	O=C1OCC([C](F)F)C1Oc1ccccc1 + fluorine atom, [F]	126.9